Computed tautomeric equilibria (isolated molecules, 298.15 K, from a machine-learned potential, ±0.016 eV):

tautomer A: tautomer B; ΔH (A to B) (eV); ΔG (A to B) (eV); B at equilibrium (%)
COCCCC(=O)O: COCCC=C(O)O; 0.923; 0.957; <1
C=NOC(=O)CC(F)F: C=NOC(O)=CC(F)F; 0.839; 0.848; <1
C#CC(C)(C)CC(=O)O: C#CC(C)(C)C=C(O)O; 1.010; 1.013; <1
NCC1CCC1=O: NCC1=C(O)CC1; 0.511; 0.526; <1
NCC1CCC1=O: NCC1CC=C1O; 0.563; 0.591; <1
CSC(=O)CC(C)=O: C=C(O)C=C(O)SC; 1.067; 1.105; <1
CSC(=O)CC(C)=O: C=C(O)CC(=O)SC; 0.413; 0.453; <1
CSC(=O)CC(C)=O: CSC(=O)C=C(C)O; -0.131; -0.083; 96
CSC(=O)CC(C)=O: CSC(O)=CC(C)=O; 0.134; 0.164; <1
O=CC1CC1[SiH3]: OC=C1CC1[SiH3]; 0.879; 0.865; <1
NC(N)C(=O)OCO: N=C(N)C(O)OCO; 0.368; 0.393; <1
NC(N)C(=O)OCO: NC(N)=C(O)OCO; 0.994; 0.990; <1
CC(=O)C(Cl)CO: C=C(O)C(Cl)CO; 0.514; 0.533; <1
CC(=O)C(Cl)CO: CC(O)=C(Cl)CO; 0.394; 0.386; <1
COCCC(C)N=O: COCCC(C)=NO; -0.762; -0.736; >99
NCc1cc(S)[nH]n1: NCC1=NNC(=S)C1; 0.275; 0.290; <1
NCc1cc(S)[nH]n1: NCC1=NN=C(S)C1; 0.679; 0.685; <1
NCc1cc(S)[nH]n1: NCc1cc(=S)[nH][nH]1; 0.404; 0.442; <1
NCc1cc(S)[nH]n1: NCc1cc(S)n[nH]1; -0.053; -0.045; 85
CS(=O)NCC(=O)O: CS(=O)NC=C(O)O; 0.679; 0.731; <1
N#Cc1c[nH]c(O)n1: N#Cc1c[nH]c(=O)[nH]1; -0.290; -0.301; >99
N#Cc1c[nH]c(O)n1: N#Cc1cnc(O)[nH]1; 0.016; 0.013; 38